Relaxed molecules: calculated positions (Å); atoms in the order of the SMILES, hydrogens last

## C=C[C@@H](C#CC)OC(=O)COc1ccccc1

atom  x (Å)  y (Å)  z (Å)
C1    0.38   1.55   2.63
C2    0.81   1.15   1.44
C3    0.53   1.92   0.18
C4    1.74   2.18   -0.59
C5    2.77   2.40   -1.19
C6    3.99   2.66   -1.93
O7    -0.35  1.13   -0.66
C8    -1.65  1.26   -0.40
O9    -2.13  2.06   0.37
C10   -2.50  0.30   -1.22
O11   -1.83  -0.86  -1.64
C12   -1.45  -1.74  -0.67
C13   -0.76  -2.86  -1.13
C14   -0.32  -3.82  -0.23
C15   -0.57  -3.67  1.14
C16   -1.25  -2.55  1.58
C17   -1.70  -1.58  0.68
H18   -0.19  2.46   2.74
H19   0.58   0.97   3.52
H20   1.36   0.23   1.32
H21   0.02   2.86   0.43
H22   4.34   3.68   -1.75
H23   4.78   1.98   -1.62
H24   3.83   2.54   -3.00
H25   -2.80  0.82   -2.12
H26   -3.39  0.08   -0.63
H27   -0.57  -2.96  -2.19
H28   0.21   -4.69  -0.59
H29   -0.22  -4.41  1.84
H30   -1.45  -2.41  2.63
H31   -2.22  -0.71  1.06

Bonds of each atom but hydrogen, with their lengths:
C1: C2 1.33, H18 1.08, H19 1.08
C2: C1 1.33, C3 1.50, H20 1.08
C3: C2 1.50, C4 1.46, O7 1.45, H21 1.10
C4: C3 1.46, C5 1.21
C5: C4 1.21, C6 1.45
C6: C5 1.45, H22 1.09, H23 1.09, H24 1.09
O7: C3 1.45, C8 1.33
C8: O7 1.33, O9 1.21, C10 1.52
O9: C8 1.21
C10: C8 1.52, O11 1.40, H25 1.08, H26 1.09
O11: C10 1.40, C12 1.36
C12: O11 1.36, C13 1.39, C17 1.38
C13: C12 1.39, C14 1.39, H27 1.08
C14: C13 1.39, C15 1.40, H28 1.08
C15: C14 1.40, C16 1.38, H29 1.08
C16: C15 1.38, C17 1.40, H30 1.08
C17: C12 1.38, C16 1.40, H31 1.08

Double bonds: C1=C2, C8=O9
Triple bond: C4#C5
Aromatic bonds: C12:C13, C12:C17, C13:C14, C14:C15, C15:C16, C16:C17

Angles: C1–C2–C3 122°, C2–C3–C4 112°, C2–C3–O7 109°, C4–C3–O7 107°, C3–C4–C5 178°, C4–C5–C6 179°, C3–O7–C8 115°, O7–C8–O9 125°, O7–C8–C10 112°, O9–C8–C10 123°, C8–C10–O11 115°, C10–O11–C12 117°, O11–C12–C13 115°, O11–C12–C17 125°, C13–C12–C17 120°, C12–C13–C14 120°, C13–C14–C15 120°, C14–C15–C16 119°, C15–C16–C17 121°, C12–C17–C16 119°

## C/N=C(\CF)S(C)(=O)=O

atom  x (Å)  y (Å)  z (Å)
C1    0.22   1.51   -1.77
N2    -0.38  0.65   -0.76
C3    0.37   0.02   0.04
C4    1.88   0.04   0.15
F5    2.33   1.34   0.19
S6    -0.41  -1.06  1.23
C7    -2.12  -0.99  0.84
O8    -0.20  -0.48  2.53
O9    0.09   -2.37  0.95
H10   0.20   2.54   -1.41
H11   1.25   1.25   -2.02
H12   -0.40  1.46   -2.67
H13   2.32   -0.46  -0.72
H14   2.20   -0.47  1.06
H15   -2.59  -1.65  1.57
H16   -2.28  -1.36  -0.17
H17   -2.48  0.03   0.96

Bonds of each atom but hydrogen, with their lengths:
C1: N2 1.46, H10 1.09, H11 1.09, H12 1.09
N2: C1 1.46, C3 1.26
C3: N2 1.26, C4 1.51, S6 1.79
C4: C3 1.51, F5 1.38, H13 1.10, H14 1.09
F5: C4 1.38
S6: C3 1.79, C7 1.76, O8 1.44, O9 1.43
C7: S6 1.76, H15 1.09, H16 1.09, H17 1.09
O8: S6 1.44
O9: S6 1.43

Double bonds: N2=C3, S6=O8, S6=O9

Angles: C1–N2–C3 119°, N2–C3–C4 129°, N2–C3–S6 118°, C4–C3–S6 113°, C3–C4–F5 110°, C3–S6–C7 105°, C3–S6–O8 107°, C3–S6–O9 106°, C7–S6–O8 109°, C7–S6–O9 109°, O8–S6–O9 120°

## C=CC[C@H]1C=C[C@@H]([Si](C)(C)C)C=C1

atom  x (Å)  y (Å)  z (Å)
C1    -1.44  3.25   2.33
C2    -0.26  3.35   1.73
C3    0.64   2.20   1.41
C4    0.91   2.05   -0.11
C5    1.97   1.03   -0.36
C6    1.76   -0.13  -1.00
C7    0.43   -0.54  -1.54
Si8   -0.23  -2.05  -0.58
C9    1.02   -3.43  -0.69
C10   -1.84  -2.59  -1.35
C11   -0.50  -1.58  1.21
C12   -0.56  0.58   -1.51
C13   -0.35  1.73   -0.86
H14   -2.05  4.12   2.54
H15   -1.83  2.29   2.64
H16   0.10   4.34   1.43
H17   1.61   2.34   1.90
H18   0.21   1.28   1.79
H19   1.27   3.02   -0.45
H20   2.96   1.25   0.02
H21   2.59   -0.81  -1.13
H22   0.55   -0.90  -2.57
H23   1.26   -3.66  -1.73
H24   0.65   -4.33  -0.22
H25   1.95   -3.16  -0.19
H26   -2.61  -1.82  -1.25
H27   -1.72  -2.80  -2.42
H28   -2.21  -3.50  -0.88
H29   0.43   -1.24  1.66
H30   -1.23  -0.77  1.29
H31   -0.87  -2.43  1.78
H32   -1.49  0.43   -2.03
H33   -1.13  2.48   -0.87

Bonds of each atom but hydrogen, with their lengths:
C1: C2 1.33, H14 1.08, H15 1.08
C2: C1 1.33, C3 1.49, H16 1.10
C3: C2 1.49, C4 1.55, H17 1.10, H18 1.08
C4: C3 1.55, C5 1.49, C13 1.50, H19 1.09
C5: C4 1.49, C6 1.34, H20 1.08
C6: C5 1.34, C7 1.49, H21 1.08
C7: C6 1.49, Si8 1.91, C12 1.50, H22 1.10
Si8: C7 1.91, C9 1.87, C10 1.86, C11 1.87
C9: Si8 1.87, H23 1.09, H24 1.08, H25 1.09
C10: Si8 1.86, H26 1.09, H27 1.10, H28 1.09
C11: Si8 1.87, H29 1.09, H30 1.09, H31 1.09
C12: C7 1.50, C13 1.34, H32 1.08
C13: C4 1.50, C12 1.34, H33 1.08

Double bonds: C1=C2, C5=C6, C12=C13

Angles: C1–C2–C3 125°, C2–C3–C4 113°, C3–C4–C5 111°, C3–C4–C13 111°, C5–C4–C13 112°, C4–C5–C6 124°, C5–C6–C7 123°, C6–C7–Si8 110°, C6–C7–C12 112°, Si8–C7–C12 111°, C7–Si8–C9 109°, C7–Si8–C10 109°, C7–Si8–C11 109°, C9–Si8–C10 110°, C9–Si8–C11 110°, C10–Si8–C11 110°, C7–C12–C13 123°, C4–C13–C12 124°

## C=CC/C(=N\O)[N+](=O)[O-]

atom  x (Å)  y (Å)  z (Å)
C1    0.82   2.02   -0.91
C2    -0.19  1.39   -0.33
C3    -0.58  -0.02  -0.66
C4    -0.29  -0.95  0.47
N5    0.74   -1.67  0.67
O6    1.67   -1.52  -0.35
N7    -1.28  -1.04  1.56
O8    -2.18  -0.21  1.51
O9    -1.16  -1.89  2.41
H10   1.43   1.54   -1.67
H11   1.08   3.04   -0.65
H12   -0.78  1.88   0.43
H13   -1.64  -0.08  -0.89
H14   -0.01  -0.37  -1.52
H15   2.37   -2.11  -0.07

Bonds of each atom but hydrogen, with their lengths:
C1: C2 1.32, H10 1.09, H11 1.08
C2: C1 1.32, C3 1.50, H12 1.08
C3: C2 1.50, C4 1.49, H13 1.09, H14 1.09
C4: C3 1.49, N5 1.27, N7 1.48
N5: C4 1.27, O6 1.39
O6: N5 1.39, H15 0.96
N7: C4 1.48, O8 1.23, O9 1.21
O8: N7 1.23
O9: N7 1.21

Double bonds: C1=C2, C4=N5, N7=O8

Angles: C1–C2–C3 123°, C2–C3–C4 112°, C3–C4–N5 129°, C3–C4–N7 118°, N5–C4–N7 113°, C4–N5–O6 111°, C4–N7–O8 115°, C4–N7–O9 120°, O8–N7–O9 125°